# Electron affinities of radicals, calculated (isolated molecules, 298.15 K, machine-learned potential, ±0.4 kcal/mol)

{"radical": "Cc1coc([O])n1", "anion": "Cc1coc([O-])n1", "electron_affinity_kcal_per_mol": 55.3}